# Effects of one substituent (calculated, isolated molecules, 298.15 K, ±0.5 kcal/mol)

## Bond dissociation enthalpy

substituent: molecule; product; bond dissociation enthalpy (kcal/mol)
amino: NC(CF)C(=O)O; NC([C]=O)CF + [OH]; 108.7
methyl: CC(CF)C(=O)O; CC([C]=O)CF + [OH]; 109.6
4-aminophenyl: Nc1ccc(C(CF)C(=O)O)cc1; Nc1ccc(C([C]=O)CF)cc1 + [OH]; 109.9
H: O=C(O)CCF; O=[C]CCF + [OH]; 109.9
carboxy: O=C(O)C(CF)C(=O)O; O=[C]C(CF)C(=O)O + [OH]; 110.0
carboxymethyl: O=C(O)CC(CF)C(=O)O; O=[C]C(CF)CC(=O)O + [OH]; 110.2

## Deprotonation enthalpy

substituent: molecule; product; deprotonation enthalpy (kcal/mol)
nitro: CC(=O)c1cccc(NC(=O)C[N+](=O)[O-])c1; CC(=O)c1cccc(NC(=O)[CH-][N+](=O)[O-])c1; 320.5
formyl: CC(=O)c1cccc(NC(=O)CC=O)c1; CC(=O)c1cccc(NC(=O)[CH-]C=O)c1; 324.8
acetyl: CC(=O)CC(=O)Nc1cccc(C(C)=O)c1; CC(=O)[CH-]C(=O)Nc1cccc(C(C)=O)c1; 328.0
carboxy: CC(=O)c1cccc(NC(=O)CC(=O)O)c1; CC(=O)c1cccc(NC(=O)[CH-]C(=O)O)c1; 329.5
cyano: CC(=O)c1cccc(NC(=O)CC#N)c1; CC(=O)c1cccc(NC(=O)[CH-]C#N)c1; 331.8
methoxycarbonyl: COC(=O)CC(=O)Nc1cccc(C(C)=O)c1; COC(=O)[CH-]C(=O)Nc1cccc(C(C)=O)c1; 332.4
methylsulfonyl: CC(=O)c1cccc(NC(=O)CS(C)(=O)=O)c1; CC(=O)c1cccc(NC(=O)[CH-]S(C)(=O)=O)c1; 332.5
carbamoyl: CC(=O)c1cccc(NC(=O)CC(N)=O)c1; CC(=O)c1cccc(NC(=O)[CH-]C(N)=O)c1; 335.5
trifluoromethyl: CC(=O)c1cccc(NC(=O)CC(F)(F)F)c1; CC(=O)c1cccc(NC(=O)[CH-]C(F)(F)F)c1; 343.2
ethynyl: C#CCC(=O)Nc1cccc(C(C)=O)c1; C#C[CH-]C(=O)Nc1cccc(C(C)=O)c1; 343.3
mercapto: CC(=O)c1cccc(NC(=O)CS)c1; CC(=O)c1cccc(NC(=O)[CH-]S)c1; 348.9
methylthio: CSCC(=O)Nc1cccc(C(C)=O)c1; CS[CH-]C(=O)Nc1cccc(C(C)=O)c1; 349.6
vinyl: C=CCC(=O)Nc1cccc(C(C)=O)c1; C=C[CH-]C(=O)Nc1cccc(C(C)=O)c1; 350.6
bromo: CC(=O)c1cccc(NC(=O)CBr)c1; CC(=O)c1cccc(NC(=O)[CH-]Br)c1; 352.4
acetamido: CC(=O)NCC(=O)Nc1cccc(C(C)=O)c1; CC(=O)N[CH-]C(=O)Nc1cccc(C(C)=O)c1; 352.5
chloro: CC(=O)c1cccc(NC(=O)CCl)c1; CC(=O)c1cccc(NC(=O)[CH-]Cl)c1; 353.3
hydroxymethyl: CC(=O)c1cccc(NC(=O)CCO)c1; CC(=O)c1cccc(NC(=O)[CH-]CO)c1; 355.0
acetoxy: CC(=O)OCC(=O)Nc1cccc(C(C)=O)c1; CC(=O)O[CH-]C(=O)Nc1cccc(C(C)=O)c1; 357.0
tert-butyl: CC(=O)c1cccc(NC(=O)CC(C)(C)C)c1; CC(=O)c1cccc(NC(=O)[CH-]C(C)(C)C)c1; 359.2
aminomethyl: CC(=O)c1cccc(NC(=O)CCN)c1; CC(=O)c1cccc(NC(=O)[CH-]CN)c1; 359.7
hydroxy: CC(=O)c1cccc(NC(=O)CO)c1; CC(=O)c1cccc(NC(=O)[CH-]O)c1; 359.9
cyclopropyl: CC(=O)c1cccc(NC(=O)CC2CC2)c1; CC(=O)c1cccc(NC(=O)[CH-]C2CC2)c1; 360.3
isopropyl: CC(=O)c1cccc(NC(=O)CC(C)C)c1; CC(=O)c1cccc(NC(=O)[CH-]C(C)C)c1; 360.4
ethyl: CCCC(=O)Nc1cccc(C(C)=O)c1; CC[CH-]C(=O)Nc1cccc(C(C)=O)c1; 360.9
dimethylamino: CC(=O)c1cccc(NC(=O)CN(C)C)c1; CC(=O)c1cccc(NC(=O)[CH-]N(C)C)c1; 361.2
fluoro: CC(=O)c1cccc(NC(=O)CF)c1; CC(=O)c1cccc(NC(=O)[CH-]F)c1; 361.5
H: CC(=O)Nc1cccc(C(C)=O)c1; [CH2-]C(=O)Nc1cccc(C(C)=O)c1; 361.7
methyl: CCC(=O)Nc1cccc(C(C)=O)c1; C[CH-]C(=O)Nc1cccc(C(C)=O)c1; 362.0
amino: CC(=O)c1cccc(NC(=O)CN)c1; CC(=O)c1cccc(NC(=O)[CH-]N)c1; 362.9
methoxy: COCC(=O)Nc1cccc(C(C)=O)c1; CO[CH-]C(=O)Nc1cccc(C(C)=O)c1; 362.9

## Hydrogenation of the C=O bond with [H][H]

substituent: molecule; product; reaction enthalpy (kcal/mol)
carboxy: O=C(O)CC(=O)C(F)(F)F; O=C(O)CC(O)C(F)(F)F; -26.4
cyano: N#CCC(=O)C(F)(F)F; N#CCC(O)C(F)(F)F; -25.9
phenoxy: O=C(COc1ccccc1)C(F)(F)F; OC(COc1ccccc1)C(F)(F)F; -25.8
methoxymethyl: COCCC(=O)C(F)(F)F; COCCC(O)C(F)(F)F; -24.0
H: CC(=O)C(F)(F)F; CC(O)C(F)(F)F; -22.5
cyclopropyl: O=C(CC1CC1)C(F)(F)F; OC(CC1CC1)C(F)(F)F; -22.2
dimethylphosphino: CP(C)CC(=O)C(F)(F)F; CP(C)CC(O)C(F)(F)F; -21.0